## Bonds broken and formed, calculated (isolated molecules, 298.15 K, bond dissociation enthalpies in kJ/mol, ±3 kJ/mol)

Nc1nn[nH]c1OCC#Cc1ccc2c3c(nnc2c1)CC3 + hydrogen, [H][H] → COc1[nH]nnc1N + C#Cc1ccc2c3c(nnc2c1)CC3; broken C-C in Nc1nn[nH]c1OCC#Cc1ccc2c3c(nnc2c1)CC3 503.6, H-H in hydrogen, [H][H] 435.4; formed C-H in COc1[nH]nnc1N 412.0, C-H in C#Cc1ccc2c3c(nnc2c1)CC3 549.0; ΔH 939.0 - 961.0 = -22.0 kJ/mol

NCc1ccccc1Br + water, O → hydroxylamine, NO + Cc1ccccc1Br; broken N-C in NCc1ccccc1Br 309.5, O-H in water, O 496.4; formed N-O in hydroxylamine, NO 265.9, C-H in Cc1ccccc1Br 378.2; ΔH 805.9 - 644.1 = 161.8 kJ/mol